Bond dissociation enthalpies of NC(=O)COCC(N)=O, computed (isolated molecules, 298.15 K, from a machine-learned potential, ±0.5 kcal/mol)

| bond | radicals formed | bond dissociation enthalpy (kcal/mol) |
| --- | --- | --- |
| C-N | [NH2] + NC(=O)COC[C]=O | 100.3 |
| C-C | N[C]=O + [CH2]OCC(N)=O | 84.0 |
| C-O | [CH2]C(N)=O + NC(=O)C[O] | 81.4 |
| N-H | [NH]C(=O)COCC(N)=O + [H] | 114.3 |
| C-H | NC(=O)[CH]OCC(N)=O + [H] | 89.5 |